Proton affinities of C#CCOC(=O)CCN (calculated, gas phase, 298.15 K, from a machine-learned potential, ±2 kJ/mol)

ion formed: atom; proton affinity (kJ/mol)
C#CCOC(=O)CC[NH3+]: N; 940.7